Reaction enthalpies from bond strengths, calculated (gas phase, 298.15 K, bond dissociation enthalpies in kJ/mol, from a machine-learned potential, ±3 kJ/mol):

CCc1cccc(C(=O)OCNC(C)=O)c1 + OO (hydrogen peroxide) -> CC(=O)NCOC(=O)c1cccc(O)c1 + CCO (ethanol)
Broken: C-C in CCc1cccc(C(=O)OCNC(C)=O)c1 429.9, O-O in OO (hydrogen peroxide) 209.5
Formed: C-O in CC(=O)NCOC(=O)c1cccc(O)c1 468.0, C-O in CCO (ethanol) 392.7
ΔH = 639.4 - 860.7 = -221.3 kJ/mol

CCc1cccc(C(=O)OCS(C)(=O)=O)c1 + OO (hydrogen peroxide) -> CCc1cccc(C(=O)OO)c1 + CS(=O)(=O)CO
Broken: O-C in CCc1cccc(C(=O)OCS(C)(=O)=O)c1 367.4, O-O in OO (hydrogen peroxide) 209.5
Formed: O-O in CCc1cccc(C(=O)OO)c1 189.6, C-O in CS(=O)(=O)CO 406.3
ΔH = 576.9 - 595.9 = -19.0 kJ/mol

CCc1cccc(C(=O)OCSC)c1 + O (water) -> CSCOC(=O)c1cccc(C(C)O)c1 + [H][H] (hydrogen)
Broken: C-H in CCc1cccc(C(=O)OCSC)c1 368.6, O-H in O (water) 496.4
Formed: C-O in CSCOC(=O)c1cccc(C(C)O)c1 352.3, H-H in [H][H] (hydrogen) 435.4
ΔH = 865.0 - 787.7 = 77.3 kJ/mol

CN(C)COC(=O)c1cccc(C(C)(C)C)c1 + Br (hydrogen bromide) -> CBr (bromomethane) + CC(C)c1cccc(C(=O)OCN(C)C)c1
Broken: C-C in CN(C)COC(=O)c1cccc(C(C)(C)C)c1 318.8, Br-H in Br (hydrogen bromide) 364.7
Formed: C-Br in CBr (bromomethane) 293.5, C-H in CC(C)c1cccc(C(=O)OCN(C)C)c1 364.3
ΔH = 683.5 - 657.8 = 25.7 kJ/mol

CN(C)COC(=O)c1cccc(C2CC2)c1 + N (ammonia) -> NC1CC1 (aminocyclopropane) + CN(C)COC(=O)c1ccccc1
Broken: C-C in CN(C)COC(=O)c1cccc(C2CC2)c1 471.6, N-H in N (ammonia) 448.6
Formed: C-N in NC1CC1 (aminocyclopropane) 400.2, C-H in CN(C)COC(=O)c1ccccc1 472.2
ΔH = 920.2 - 872.4 = 47.8 kJ/mol

CN(C)COC(=O)c1cccc(CN)c1 + C (methane) -> Cc1cccc(C(=O)OCN(C)C)c1 + CN (methylamine)
Broken: C-C in CN(C)COC(=O)c1cccc(CN)c1 400.0, C-H in C (methane) 438.0
Formed: C-C in Cc1cccc(C(=O)OCN(C)C)c1 433.0, C-H in CN (methylamine) 387.8
ΔH = 838.0 - 820.8 = 17.2 kJ/mol